**Isomers (computed, isolated molecules, 298.15 K)**

C9H11N3O5 (±0.3 kcal/mol):

isomer: ΔH relative to the lowest isomer listed (kcal/mol)
C[C@@H](O)[C@]1(C(=O)[N+](=O)[O-])CCc2onnc2C1: 0.2
C[C@@H](O)[C@@]1(C(=O)[N+](=O)[O-])CCc2onnc2C1: 0.0

C18H21N (±0.3 kcal/mol):

C[C@@H](c1cccc2ccccc12)[C@H]1CC[C@@H]2C[C@@H]2N1: 0.7
C[C@@H](c1cccc2ccccc12)[C@@H]1CC[C@@H]2C[C@@H]2N1: 0.0
C[C@@H](c1cccc2ccccc12)[C@@H]1CC[C@@H]2C[C@H]2N1: 31.7

C9H18FN3 (±0.2 kcal/mol):

CN[C@@]1(F)C[C@H]2NCC[C@@]2(C)CN1: 0.0
CN[C@@]1(F)C[C@H]2NCC[C@]2(C)CN1: 4.3
CN[C@@]1(F)C[C@@H]2NCC[C@]2(C)CN1: 0.3
CN[C@@]1(F)C[C@@H]2NCC[C@@]2(C)CN1: 4.9

C20H19N3O (±1 kcal/mol):

C=Cc1c(C(=O)Cc2cccc(N(C)C)c2)ccc2ccnnc12: 12.6
CN(C=O)c1c(C#C[C@@H]2NCCC[C@@H]2C#N)ccc2ccccc12: 0.0

C18H30 (±0.3 kcal/mol):

C(=C/[C@@H]1CCCC[C@H]2CCCC[C@@H]2C1)/C1CCC1: 0.0
C(=C/[C@@H]1CCCC[C@H]2CCCC[C@H]2C1)/C1CCC1: 0.8
C(=C/[C@@H]1CCCC[C@@H]2CCCC[C@H]2C1)/C1CCC1: 0.9
C(=C/[C@@H]1CCCC[C@@H]2CCCC[C@@H]2C1)/C1CCC1: 0.3

C14H16ClN3O5S (±0.3 kcal/mol):

NC(=O)[C@@H]1CC[C@@H](N(/C=N/OC=O)C(=O)c2csc(CCCl)c2)O1: 0.9
NC(=O)[C@@H]1CC[C@@H](N(/C=N\OC=O)C(=O)c2csc(CCCl)c2)O1: 6.1
NC(=O)[C@@H]1CC[C@H](N(/C=N\OC=O)C(=O)c2csc(CCCl)c2)O1: 4.0
NC(=O)[C@@H]1CC[C@H](N(/C=N/OC=O)C(=O)c2csc(CCCl)c2)O1: 0.0

C11H11NO3S (±0.7 kcal/mol):

C#CCNC(=O)c1cccc(S(C)(=O)=O)c1: 41.1
COc1ccc2ccc(S(C)(=O)=O)cc2n1: 5.2
CC(=O)c1ccc2c(S(C)(=O)=O)c[nH]c2c1: 0.0
CS(=O)(=O)c1ccc(-c2ccc(N)cc2)o1: 19.1
CS(=O)(=O)c1cc(Cc2ccccc2)on1: 44.4

C7H9NO (±0.19 kcal/mol):

C#CC[C@@H]1N[C@@H]1C(C)=O: 1.6
C#CC[C@@H]1N[C@H]1C(C)=O: 0.0